# Enthalpies of isomers (computed, isolated molecules, 298.15 K)

## C14H18ClN3O2 (±0.3 kcal/mol)

| isomer | ΔH relative to the lowest isomer listed (kcal/mol) |
| --- | --- |
| C=Cc1ncc([C@H](O)C#C[C@H]2NCC[C@@H]2[C@H](Cl)CO)[nH]1 | 2.7 |
| C=Cc1ncc([C@H](O)C#C[C@@H]2NCC[C@H]2[C@H](Cl)CO)[nH]1 | 1.3 |
| C=Cc1ncc([C@H](O)C#C[C@H]2NCC[C@H]2[C@H](Cl)CO)[nH]1 | 0.8 |
| C=Cc1ncc([C@H](O)C#C[C@H]2NCC[C@H]2[C@@H](Cl)CO)[nH]1 | 0.0 |

## C15H20NP (±0.7 kcal/mol)

| isomer | ΔH relative to the lowest isomer listed (kcal/mol) |
| --- | --- |
| CCc1c[nH]cc1Cc1ccc(P(C)C)cc1 | 5.3 |
| CP(C)[C@@H]1CC[C@@H](c2ccc(C#N)cc2)CC1 | 0.0 |

## C10H12O (±0.5 kcal/mol)

| isomer | ΔH relative to the lowest isomer listed (kcal/mol) |
| --- | --- |
| C#Cc1cocc1C(C)(C)C | 47.3 |
| c1ccc(OCC2CC2)cc1 | 27.5 |
| CC/C=C\Oc1ccccc1 | 18.9 |
| Cc1ccc([C@H]2O[C@@H]2C)cc1 | 18.2 |
| Cc1cccc(CCC=O)c1 | 0.8 |
| Cc1ccc([C@H](C)C=O)cc1 | 0.0 |

## C7H9NO4S (±0.2 kcal/mol)

| isomer | ΔH relative to the lowest isomer listed (kcal/mol) |
| --- | --- |
| CS(=O)(=O)/C(O)=C\C(=O)CCC#N | 6.7 |
| CS(=O)(=O)/C(O)=C/C(=O)CCC#N | 0.0 |